Reaction enthalpies from bond strengths (computed, gas phase, 298.15 K, bond dissociation enthalpies in kJ/mol, ±2 kJ/mol)

CN(C)C1CN(CO)CCO1 + [H][H] -> CN1CCOC(N(C)C)C1 + O; broken C-O in CN(C)C1CN(CO)CCO1 379.1, H-H in [H][H] 435.4; formed C-H in CN1CCOC(N(C)C)C1 389.6, O-H in O 496.4; ΔH 814.5 - 886.0 = -71.5 kJ/mol

NCOC(=O)C(O)C1CC1 + Cl -> NCOC(=O)C(Cl)C1CC1 + O; broken C-O in NCOC(=O)C(O)C1CC1 365.1, Cl-H in Cl 431.1; formed C-Cl in NCOC(=O)C(Cl)C1CC1 302.2, O-H in O 496.4; ΔH 796.2 - 798.6 = -2.4 kJ/mol